# Acidities (calculated, isolated molecules, 298.15 K, ±0.02 eV)

## O=C(O)c1conn1

ion formed	atom	deprotonation enthalpy (eV)
O=C([O-])c1conn1	O	14.349

## O=C(O)c1ncn[nH]1

ion formed	atom	deprotonation enthalpy (eV)
O=C(O)c1ncn[n-]1	N	14.252
O=C([O-])c1ncn[nH]1	O	14.299